## Tautomers (computed, gas phase, 298.15 K, machine-learned potential, ±0.03 eV)

| tautomer A | tautomer B | ΔH (A to B) (eV) | ΔG (A to B) (eV) | B at equilibrium (%) |
| --- | --- | --- | --- | --- |
| N=c1nc(Br)cc(-c2ccccc2)[nH]1 | Nc1nc(Br)cc(-c2ccccc2)n1 | -0.982 | -0.975 | >99 |
| N=c1nc(-c2ccccc2)cc(Br)[nH]1 | Nc1nc(Br)cc(-c2ccccc2)n1 | -0.861 | -0.855 | >99 |
| N=c1[nH]c(-c2ccccc2)cc(=O)[nH]1 | Nc1nc(O)cc(-c2ccccc2)n1 | -0.347 | -0.334 | >99 |
| N=c1nc(O)cc(-c2ccccc2)[nH]1 | Nc1nc(O)cc(-c2ccccc2)n1 | -0.659 | -0.655 | >99 |
| N=C1N=C(c2ccccc2)CC(=O)N1 | Nc1nc(O)cc(-c2ccccc2)n1 | -0.573 | -0.554 | >99 |
| NC1=NC(=O)CC(c2ccccc2)=N1 | Nc1nc(O)cc(-c2ccccc2)n1 | -0.690 | -0.651 | >99 |
| O=C(O)c1cc(=S)nc(C(=O)O)[nH]1 | O=C(O)c1cc(S)nc(C(=O)O)n1 | -0.137 | -0.143 | >99 |
| O=C(O)c1cc(=S)[nH]c(C(=O)O)n1 | O=C(O)c1cc(S)nc(C(=O)O)n1 | 0.041 | 0.031 | 23 |
| O=C(O)C1=NC(C(=O)O)=NC(=S)C1 | O=C(O)c1cc(S)nc(C(=O)O)n1 | -1.211 | -1.200 | >99 |